Computed proton affinity by substituent (isolated molecules, 298.15 K, ±0.5 kcal/mol):

substituent      molecule                      product                           proton affinity (kcal/mol)
cyano            CC(=O)c1ccc(C#N)nc1           CC(=O)c1ccc(C#N)[nH+]c1           206.6
nitro            CC(=O)c1ccc([N+](=O)[O-])nc1  CC(=O)c1ccc([N+](=O)[O-])[nH+]c1  206.9
fluoro           CC(=O)c1ccc(F)nc1             CC(=O)c1ccc(F)[nH+]c1             208.4
trifluoromethyl  CC(=O)c1ccc(C(F)(F)F)nc1      CC(=O)c1ccc(C(F)(F)F)[nH+]c1      209.9
chloro           CC(=O)c1ccc(Cl)nc1            CC(=O)c1ccc(Cl)[nH+]c1            213.1
methylsulfonyl   CC(=O)c1ccc(S(C)(=O)=O)nc1    CC(=O)c1ccc(S(C)(=O)=O)[nH+]c1    213.1
bromo            CC(=O)c1ccc(Br)nc1            CC(=O)c1ccc(Br)[nH+]c1            214.0
hydroxy          CC(=O)c1ccc(O)nc1             CC(=O)c1ccc(O)[nH+]c1             214.5
formyl           CC(=O)c1ccc(C=O)nc1           CC(=O)c1ccc(C=O)[nH+]c1           215.7
carboxy          CC(=O)c1ccc(C(=O)O)nc1        CC(=O)c1ccc(C(=O)O)[nH+]c1        216.6
mercapto         CC(=O)c1ccc(S)nc1             CC(=O)c1ccc(S)[nH+]c1             216.8
carbamoyl        CC(=O)c1ccc(C(N)=O)nc1        CC(=O)c1ccc(C(N)=O)[nH+]c1        217.6
methoxy          COc1ccc(C(C)=O)cn1            COc1ccc(C(C)=O)c[nH+]1            219.4
H                CC(=O)c1cccnc1                CC(=O)c1ccc[nH+]c1                219.4
acetyl           CC(=O)c1ccc(C(C)=O)nc1        CC(=O)c1ccc(C(C)=O)[nH+]c1        219.8
ethynyl          C#Cc1ccc(C(C)=O)cn1           C#Cc1ccc(C(C)=O)c[nH+]1           220.1
methylthio       CSc1ccc(C(C)=O)cn1            CSc1ccc(C(C)=O)c[nH+]1            220.6
acetoxy          CC(=O)Oc1ccc(C(C)=O)cn1       CC(=O)Oc1ccc(C(C)=O)c[nH+]1       221.9
vinyl            C=Cc1ccc(C(C)=O)cn1           C=Cc1ccc(C(C)=O)c[nH+]1           222.0
amino            CC(=O)c1ccc(N)nc1             CC(=O)c1ccc(N)[nH+]c1             222.2
methoxycarbonyl  COC(=O)c1ccc(C(C)=O)cn1       COC(=O)c1ccc(C(C)=O)c[nH+]1       223.1
cyclopropyl      CC(=O)c1ccc(C2CC2)nc1         CC(=O)c1ccc(C2CC2)[nH+]c1         223.6
ethyl            CCc1ccc(C(C)=O)cn1            CCc1ccc(C(C)=O)c[nH+]1            224.2
hydroxymethyl    CC(=O)c1ccc(CO)nc1            CC(=O)c1ccc(CO)[nH+]c1            224.6
phenyl           CC(=O)c1ccc(-c2ccccc2)nc1     CC(=O)c1ccc(-c2ccccc2)[nH+]c1     224.9
isopropyl        CC(=O)c1ccc(C(C)C)nc1         CC(=O)c1ccc(C(C)C)[nH+]c1         224.9
acetamido        CC(=O)Nc1ccc(C(C)=O)cn1       CC(=O)Nc1ccc(C(C)=O)c[nH+]1       225.9
tert-butyl       CC(=O)c1ccc(C(C)(C)C)nc1      CC(=O)c1ccc(C(C)(C)C)[nH+]c1      226.9
dimethylamino    CC(=O)c1ccc(N(C)C)nc1         CC(=O)c1ccc(N(C)C)[nH+]c1         228.4
benzyl           CC(=O)c1ccc(Cc2ccccc2)nc1     CC(=O)c1ccc(Cc2ccccc2)[nH+]c1     228.8
aminomethyl      CC(=O)c1ccc(CN)nc1            CC(=O)c1ccc(CN)[nH+]c1            230.9